# Geometry (calculated, gas phase, Å, at the energy minimum)

## CCc1ccc2cc(NC(C)=O)oc2c1, C12H13NO2

28
CCc1ccc2cc(NC(C)=O)oc2c1 C12H13NO2
O 0.6175 0.8469 4.4327
H -1.2782 2.8731 -0.3775
H 1.5904 -1.6539 2.7789
C -0.2632 1.0470 0.1710
C 0.6351 -0.1411 1.8115
H -1.9193 -0.9346 -5.3634
H 0.3158 -0.6026 -4.3054
C 0.2174 -0.5096 -1.6661
H -1.3827 2.2678 -2.7676
H 0.6401 -1.4446 -2.0075
N 1.1535 -0.7623 2.9312
H -1.9053 -1.6139 -3.7326
C -0.3887 0.3818 -2.5500
C 0.2570 -0.1444 -0.3349
H 2.3112 -1.9284 4.8642
H 0.9235 -1.5065 5.8812
H -0.2425 1.7631 2.3371
C -0.8667 1.9346 -0.7210
C -1.8365 -0.6894 -4.3051
H 2.3553 -0.4848 5.8983
C -0.9205 1.5872 -2.0638
H -2.6861 -0.0650 -4.0305
C 1.7261 -1.1042 5.2658
C 1.1176 -0.2324 4.1975
H -0.4603 0.9398 -4.6060
C -0.5218 0.0298 -4.0072
C -0.0031 1.0309 1.5908
O 0.8145 -0.8844 0.6783

Rotational constants (GHz): 2.165, 0.253, 0.233

## CCc1ccc2ccoc2c1, C10H10O

21
CCc1ccc2ccoc2c1 C10H10O
H 1.3013 0.8207 2.5360
H 3.6421 1.1662 1.7510
C -2.4788 -1.2299 -1.8093
H 1.4136 2.2519 1.5308
O -1.7616 -2.2806 0.0595
C -1.4900 -0.3961 -1.1741
C 1.4842 1.1633 1.5167
H -1.1917 1.4268 -2.3000
H 3.0989 1.0923 0.0718
C -0.1509 -0.6298 0.8689
H -3.0283 -1.0368 -2.7135
H 2.9876 -0.3370 1.0936
C 0.0367 1.3288 -0.5411
C -0.9089 0.8483 -1.4318
H -3.1976 -3.2102 -1.1058
C -1.0915 -1.0966 -0.0344
H 0.1194 -1.2047 1.7439
H 0.4947 2.2927 -0.7225
C 2.8891 0.7480 1.0840
C 0.4220 0.6097 0.6059
C -2.5905 -2.3269 -1.0296

Rotational constants (GHz): 2.878, 0.728, 0.613

## CN(C)c1cc2ccc(C#N)cc2o1, C11H10N2O

24
CN(C)c1cc2ccc(C#N)cc2o1 C11H10N2O
C -0.5374 -0.4701 1.1256
H -2.6420 3.6337 0.0577
C 0.0102 0.9624 -0.5371
H 0.7311 -2.4381 2.5228
C -1.8997 2.8636 -0.0918
H -2.5755 1.6603 1.5501
H -0.0519 -3.4610 1.2987
H 2.2720 -1.8854 -1.2912
H -1.0133 -0.9571 1.9561
O 0.8821 -0.0904 -0.6026
C -1.0517 4.1640 -1.9860
H 1.6531 -3.7147 1.7259
N -1.1103 5.1006 -2.6659
C 1.8610 -2.6458 -0.6368
C -0.8882 0.7831 0.5220
H 2.6555 -3.3309 -0.3519
N 1.3325 -2.0281 0.5708
C -1.8626 1.7588 0.7445
H 1.0894 -3.2040 -1.1780
C 0.5327 -0.9339 0.4150
H 0.7103 2.1463 -2.1963
C 0.8821 -2.9623 1.5820
C 0.0019 2.0418 -1.3889
C -0.9814 3.0071 -1.1448

Rotational constants (GHz): 2.191, 0.351, 0.305

## CN(C)c1cc2ccc(C(F)(F)F)cc2o1, C11H10F3NO

26
CN(C)c1cc2ccc(C(F)(F)F)cc2o1 C11H10F3NO
F -2.1084 -4.8078 -0.5104
C -1.0515 -4.2746 0.1131
H -0.0633 1.8545 -1.9005
H 0.0411 -2.3058 1.6356
C 0.0537 1.1499 -1.0982
H 1.7478 4.4603 0.2654
H -0.0225 3.1039 2.2815
F -1.2567 -4.4097 1.4297
C 0.0043 -0.7028 0.1987
N 1.2049 2.5027 0.6583
H 0.1037 4.0596 -0.2735
H 1.1747 1.8445 2.6417
C 1.1290 3.6838 -0.1765
C -1.1729 -2.4215 -1.5616
C 0.9946 2.7522 2.0771
H 1.7012 3.5127 2.3991
C -0.3314 -0.2340 -1.0760
C -0.8261 -2.8476 -0.2757
H -1.2137 -0.7983 -2.9661
H -1.6412 -3.1208 -2.2380
F 0.0026 -5.0512 -0.1896
H 1.5156 3.4568 -1.1671
C -0.9334 -1.1175 -1.9728
O 0.5746 0.2981 0.9382
C -0.2247 -1.9862 0.6398
C 0.5982 1.3989 0.1277

Rotational constants (GHz): 1.547, 0.238, 0.216

## CN(C)c1cc2ccc(C(N)=O)cc2o1, C11H12N2O2

27
CN(C)c1cc2ccc(C(N)=O)cc2o1 C11H12N2O2
H 3.4141 0.1867 -1.2343
H 4.6030 1.3279 -0.5992
C -2.2066 -1.4371 -0.7282
H 0.4705 1.8034 2.0675
H 3.2423 1.7996 2.2088
H -3.6992 -1.0573 0.7784
C -3.0033 -2.4053 -1.5365
C -0.6447 0.3620 0.7291
H -4.7986 -1.6030 -0.9290
N 2.6925 1.5518 0.1752
C 3.0850 2.3831 1.2940
C 0.4405 1.1806 1.1929
N -4.3542 -2.4123 -1.3184
H -2.3430 0.5377 2.0551
C -2.7069 -0.8137 0.4251
H 4.0742 -0.0436 0.3968
H -0.5166 -1.6755 -2.0406
C -0.1759 -0.2804 -0.4231
O -2.4822 -3.1655 -2.3321
C -1.9415 0.0807 1.1620
C 3.7537 0.6997 -0.3417
H 2.3187 3.1317 1.4815
C 1.4517 0.9905 0.2958
O 1.1114 0.1091 -0.6896
H -4.8899 -2.9647 -1.9642
C -0.9051 -1.1794 -1.1639
H 4.0102 2.8933 1.0386

Rotational constants (GHz): 1.831, 0.290, 0.253

## CN(C)c1cc2ccc(S)cc2o1, C10H11NOS

24
CN(C)c1cc2ccc(S)cc2o1 C10H11NOS
C -1.0994 3.1360 0.9943
H 3.3050 -3.0121 -0.0207
H 1.7760 -5.3009 -0.2675
C 1.1303 -0.4513 0.3344
C 0.0629 -2.3514 -0.7985
H -0.8076 -2.7999 -1.2532
H -3.3143 2.7044 -0.3876
H 3.1930 -0.7298 0.9169
H 1.2358 1.6455 1.1807
S 1.3673 -4.6758 -1.3772
C -2.4877 2.0721 -0.7024
C 1.2650 -3.0475 -0.6783
C 2.3230 -1.1677 0.4487
N -1.5859 1.8952 0.4271
C 2.3817 -2.4528 -0.0724
H -1.9473 3.7938 1.1668
H -0.6151 2.9381 1.9478
H -0.3864 3.6433 0.3331
C -0.6211 0.9319 0.2889
C 0.6776 0.8657 0.6967
H -2.8804 1.1106 -1.0137
H -1.9847 2.5438 -1.5542
C 0.0448 -1.0682 -0.2913
O -1.0325 -0.2229 -0.3185

Rotational constants (GHz): 2.193, 0.337, 0.296